Conformers, computed (isolated molecules, atoms numbered as in the SMILES, hydrogens last, from a machine-learned potential, ±0.4 kJ/mol):

NC[C@H]1CCN(C(=O)O)C(=O)C1:

conformer	shape	ΔE (kJ/mol)
1	H13-N1-C2-C3 72°; N1-C2-C3-C4 64°; C5-N6-C7-O8 1°; N6-C7-O9-H22 1°; hydrogen bond O9-H···O11 1.59 Å	0.0
2	H13-N1-C2-C3 -71°; N1-C2-C3-C4 -180°; C5-N6-C7-O8 1°; N6-C7-O9-H22 1°; hydrogen bond O9-H···O11 1.58 Å	0.5
3	H13-N1-C2-C3 58°; N1-C2-C3-C4 65°; C5-N6-C7-O8 1°; N6-C7-O9-H22 2°; hydrogen bond O9-H···O11 1.59 Å	3.1
4	H13-N1-C2-C3 82°; N1-C2-C3-C4 -58°; C5-N6-C7-O8 1°; N6-C7-O9-H22 0°; hydrogen bond O9-H···O11 1.62 Å	3.9
5	H13-N1-C2-C3 58°; N1-C2-C3-C4 -59°; C5-N6-C7-O8 1°; N6-C7-O9-H22 2°; hydrogen bond O9-H···O11 1.58 Å	5.5

NC[C@H]1CCN(C2CC2)C(=O)C1:

conformer	shape	ΔE (kJ/mol)
1	H13-N1-C2-C3 -171°; N1-C2-C3-C4 64°; C5-N6-C7-C8 66°	0.0
2	H13-N1-C2-C3 62°; N1-C2-C3-C4 177°; C5-N6-C7-C8 65°	2.1
3	H13-N1-C2-C3 -80°; N1-C2-C3-C4 -61°; C5-N6-C7-C8 67°	2.7
4	H13-N1-C2-C3 168°; N1-C2-C3-C4 60°; C5-N6-C7-C8 -135°	4.5
5	H13-N1-C2-C3 -171°; N1-C2-C3-C4 178°; C5-N6-C7-C8 -57°	5.0

NC[C@H]1CCN(C=O)C(=O)C1:

conformer	shape	ΔE (kJ/mol)
1	H12-N1-C2-C3 -170°; N1-C2-C3-C4 64°; C5-N6-C7-O8 1°	0.0
2	H12-N1-C2-C3 63°; N1-C2-C3-C4 178°; C5-N6-C7-O8 1°	3.1
3	H12-N1-C2-C3 164°; N1-C2-C3-C4 -64°; C5-N6-C7-O8 -4°	3.3
4	H12-N1-C2-C3 -63°; N1-C2-C3-C4 -59°; C5-N6-C7-O8 1°	5.2
5	H12-N1-C2-C3 -82°; N1-C2-C3-C4 -63°; C5-N6-C7-O8 1°	6.3

NC[C@H]1CCN(CN)C(=O)C1:

conformer	shape	ΔE (kJ/mol)
1	H12-N1-C2-C3 -78°; N1-C2-C3-C4 63°; C5-N6-C7-N8 -90°; N6-C7-N8-H23 58°	0.0
2	H12-N1-C2-C3 62°; N1-C2-C3-C4 179°; C5-N6-C7-N8 -91°; N6-C7-N8-H23 57°	0.9
3	H12-N1-C2-C3 -70°; N1-C2-C3-C4 177°; C5-N6-C7-N8 107°; N6-C7-N8-H23 -56°	2.1
4	H12-N1-C2-C3 -56°; N1-C2-C3-C4 178°; C5-N6-C7-N8 -80°; N6-C7-N8-H23 -78°	2.5
5	H12-N1-C2-C3 -68°; N1-C2-C3-C4 178°; C5-N6-C7-N8 -80°; N6-C7-N8-H23 166°	2.9

NC[C@H]1CCN(S)C(=O)C1:

conformer	shape	ΔE (kJ/mol)
1	H11-N1-C2-C3 72°; N1-C2-C3-C4 64°; C5-N6-S7-H20 -167°	0.0
2	H11-N1-C2-C3 68°; N1-C2-C3-C4 55°; C5-N6-S7-H20 168°	1.5
3	H11-N1-C2-C3 174°; N1-C2-C3-C4 179°; C5-N6-S7-H20 -164°	2.7
4	H11-N1-C2-C3 62°; N1-C2-C3-C4 178°; C5-N6-S7-H20 -166°	3.1
5	H11-N1-C2-C3 -62°; N1-C2-C3-C4 64°; C5-N6-S7-H20 -164°	3.2